## Computed electron affinities of radicals (isolated molecules, 298.15 K, from a machine-learned potential, ±0.6 kcal/mol)

radical: anion, electron affinity (kcal/mol)
- CN(C)[C]1CCC(S(C)(=O)=O)C1=O: CN(C)[C-]1CCC(S(C)(=O)=O)C1=O, 38.8
- [CH2]C(=O)OC(CC#N)N=O: [CH2-]C(=O)OC(CC#N)N=O, 56.2
- [CH2]S(=O)(=O)C1CCC(N(C)C)C1=O: [CH2-]S(=O)(=O)C1CCC(N(C)C)C1=O, 57.7
- CC(=O)OC([CH]C#N)N=O: CC(=O)OC([CH-]C#N)N=O, 60.5
- FC(F)(F)c1cc2ccc([S])cc2o1: FC(F)(F)c1cc2ccc([S-])cc2o1, 63.0
- CN(C)C1CC[C](S(C)(=O)=O)C1=O: CN(C)C1CC[C-](S(C)(=O)=O)C1=O, 69.4
- COc1ccnc(C([O])=O)c1: COc1ccnc(C(=O)[O-])c1, 82.2